Electron affinities of radicals, calculated (isolated molecules, 298.15 K, machine-learned potential, ±0.02 eV):

| radical | anion | electron affinity (eV) |
| --- | --- | --- |
| C1CC[N]CC1 | C1CC[N-]CC1 | 0.748 |
| C1CCC(C2CC2)[N]C1 | C1CCC(C2CC2)[N-]C1 | 0.947 |
| C#CC1CCCC[N]1 | C#CC1CCCC[N-]1 | 1.102 |
| C1CC(C2CC2)[N]C(C2CC2)C1 | C1CC(C2CC2)[N-]C(C2CC2)C1 | 1.128 |
| C=CC1CCCC(C(C)C)[N]1 | C=CC1CCCC(C(C)C)[N-]1 | 1.131 |
| C=CC1CCCC(C(C)(C)C)[N]1 | C=CC1CCCC(C(C)(C)C)[N-]1 | 1.155 |
| C=CC1CCCC(C(=O)OC)[N]1 | C=CC1CCCC(C(=O)OC)[N-]1 | 1.335 |
| C=CC1CCCC(C(C)=O)[N]1 | C=CC1CCCC(C(C)=O)[N-]1 | 1.428 |
| C=CC1CCCC(C=O)[N]1 | C=CC1CCCC(C=O)[N-]1 | 1.526 |
| C=CC1CCCC(C(F)(F)F)[N]1 | C=CC1CCCC(C(F)(F)F)[N-]1 | 1.557 |
| [CH2]C(=O)C1CCCC(C=C)N1 | C=CC1CCCC(C([CH2-])=O)N1 | 2.074 |
| [C]#CC1CCCCN1 | [C-]#CC1CCCCN1 | 3.026 |